## Calculated enthalpies of homolysis (gas phase, 298.15 K, ±2 kJ/mol)

### O=CC(Br)C=Cc1cccs1

bond,radicals formed,enthalpy of homolysis (kJ/mol)
C-Br,O=C[CH]C=Cc1cccs1 + [Br],187.8
C-C,[CH]=O + Br[CH]C=Cc1cccs1,258.1
C-H,O=C[C](Br)C=Cc1cccs1 + [H],314.7
C-H,O=[C]C(Br)C=Cc1cccs1 + [H],382.6
C-C,O=C[CH]Br + [CH]=Cc1cccs1,390.5
C-H,O=CC(Br)C=[C]c1cccs1 + [H],433.0
C-H,O=CC(Br)[C]=Cc1cccs1 + [H],465.5
C-H,O=CC(Br)C=Cc1c[c]cs1 + [H],484.7
C-H,O=CC(Br)C=Cc1[c]ccs1 + [H],484.7
C-H,O=CC(Br)C=Cc1cc[c]s1 + [H],492.6
C-C,[CH]=CC(Br)C=O + [c]1cccs1,518.0

### O=CC=CC(O)c1cccs1

bond,radicals formed,enthalpy of homolysis (kJ/mol)
C-H,O=CC=C[C](O)c1cccs1 + [H],257.8
C-O,O=CC=C[CH]c1cccs1 + [OH],297.9
C-C,O=CC=C[CH]O + [c]1cccs1,319.8
C-C,[CH]=CC=O + O[CH]c1cccs1,360.1
C-H,O=[C]C=CC(O)c1cccs1 + [H],378.5
C-C,[CH]=O + [CH]=CC(O)c1cccs1,411.7
O-H,[O]C(C=CC=O)c1cccs1 + [H],451.2
C-H,O=CC=[C]C(O)c1cccs1 + [H],461.9
C-H,O=C[C]=CC(O)c1cccs1 + [H],464.1
C-H,O=CC=CC(O)c1[c]ccs1 + [H],483.7
C-H,O=CC=CC(O)c1c[c]cs1 + [H],484.2
C-H,O=CC=CC(O)c1cc[c]s1 + [H],492.1